# Geometry and vibrations, computed (gas phase, Å, at the energy minimum)

## CS/C(=C\C#N)OB(O)O/N=C(\c1nn[nH]n1)[N+](=O)[O-], C6H6BN7O5S

Harmonic vibrations (cm^-1): 19, 25, 39, 50, 57, 65, 85, 98, 102, 132, 140, 171, 183, 186, 230, 243, 273, 297, 336, 369, 412, 427, 439, 501, 529, 558, 584, 599, 624, 657, 676, 688, 699, 744, 765, 771, 783, 795, 805, 888, 979, 995, 1014, 1026, 1051, 1055, 1088, 1111, 1145, 1207, 1224, 1273, 1298, 1340, 1346, 1357, 1394, 1463, 1478, 1496, 1503, 1527, 1622, 1631, 1694, 2259, 3059, 3155, 3165, 3212, 3538, 3834
Zero-point energy: 100.9 kcal/mol
Entropy at 298.15 K (vibrations below 60 cm^-1 counted as 60): 608.8 J/(mol K)
Rotational constants (GHz): 0.434, 0.261, 0.190

26
CS/C(=C\C#N)OB(O)O/N=C(\c1nn[nH]n1)[N+](=O)[O-] C6H6BN7O5S
C -0.0830 -2.0660 -2.5282
S 0.5603 -2.9120 -1.0728
C 1.6008 -1.6877 -0.4056
C 1.8861 -1.6159 0.9090
C 1.1121 -2.3106 1.8733
N 0.4282 -2.7805 2.6848
O 2.1827 -0.8137 -1.2798
B 1.6220 0.4333 -1.4129
O 2.1098 1.2931 -2.3158
O 0.5482 0.6682 -0.5665
N -0.0801 1.8886 -0.7189
C -0.9555 2.0443 0.1944
C -1.2935 1.1806 1.3190
N -1.7735 1.6684 2.4875
N -1.8610 0.6425 3.2902
N -1.4547 -0.4013 2.5876
N -1.0804 -0.1309 1.3580
N -1.7158 3.3031 0.0788
O -2.9267 3.1758 0.1276
O -1.0882 4.3328 -0.0723
H -0.7106 -2.7972 -3.0308
H -0.6906 -1.2126 -2.2389
H 0.7243 -1.7698 -3.1906
H 2.6411 -0.9291 1.2609
H 1.6275 2.1251 -2.3185
H -1.3293 -1.3284 2.9805

## O=COCCBr, C3H5BrO2

Harmonic vibrations (cm^-1): 72, 100, 183, 243, 337, 403, 700, 754, 809, 948, 1028, 1045, 1089, 1192, 1236, 1260, 1334, 1400, 1411, 1493, 1500, 1788, 3085, 3097, 3115, 3160, 3191
Zero-point energy: 51.4 kcal/mol
Entropy at 298.15 K (vibrations below 60 cm^-1 counted as 60): 353.9 J/(mol K)
Rotational constants (GHz): 7.947, 0.846, 0.798

11
O=COCCBr C3H5BrO2
O -0.6012 1.7402 -1.0691
C 0.5688 1.4973 -0.9744
O 1.1197 0.6277 -0.1175
C 0.1963 -0.0356 0.7653
C -0.4632 -1.1869 0.0437
Br -1.5843 -2.1438 1.3022
H 1.3547 1.9561 -1.5794
H -0.5477 0.6734 1.1191
H 0.7996 -0.3899 1.5948
H -1.1098 -0.8421 -0.7548
H 0.2672 -1.8963 -0.3299

## CP(C)NC(=S)NOc1ccccc1, C9H13N2OPS

Harmonic vibrations (cm^-1): 23, 29, 39, 73, 91, 119, 183, 188, 218, 227, 260, 270, 306, 316, 331, 417, 479, 508, 515, 530, 591, 617, 636, 686, 697, 704, 721, 727, 766, 811, 830, 840, 883, 911, 914, 958, 968, 984, 1002, 1016, 1037, 1048, 1100, 1171, 1180, 1204, 1228, 1311, 1328, 1329, 1349, 1352, 1457, 1464, 1468, 1474, 1484, 1493, 1499, 1526, 1643, 1649, 3023, 3029, 3112, 3118, 3130, 3138, 3188, 3195, 3205, 3214, 3227, 3557, 3581
Zero-point energy: 132.8 kcal/mol
Entropy at 298.15 K (vibrations below 60 cm^-1 counted as 60): 516.3 J/(mol K)
Rotational constants (GHz): 0.894, 0.303, 0.260

27
CP(C)NC(=S)NOc1ccccc1 C9H13N2OPS
C 0.8804 0.8941 2.8481
P 2.3230 0.7686 1.7234
C 3.1594 -0.6641 2.4977
N 1.4418 -0.0356 0.4499
C 1.9821 -0.3159 -0.7443
S 3.5673 -0.0890 -1.1563
N 1.0934 -0.7664 -1.7100
O -0.1003 -1.3287 -1.2186
C -1.2111 -0.5299 -1.4591
C -2.4278 -1.1243 -1.1447
C -3.5973 -0.3965 -1.3119
C -3.5509 0.9107 -1.7893
C -2.3242 1.4842 -2.0958
C -1.1384 0.7710 -1.9322
H 1.2332 1.2437 3.8180
H 0.1727 1.6272 2.4638
H 0.3752 -0.0633 2.9889
H 3.6422 -0.3257 3.4153
H 2.4599 -1.4668 2.7315
H 3.9266 -1.0306 1.8185
H 0.4912 -0.3470 0.5942
H 1.5140 -1.4024 -2.3722
H -2.4417 -2.1422 -0.7821
H -4.5464 -0.8546 -1.0729
H -4.4627 1.4741 -1.9214
H -2.2782 2.4984 -2.4662
H -0.1834 1.2111 -2.1722